Distorted molecules, computed positions (bohr) and forces (hartree/bohr, ±0.00018). Atoms in the order of the SMILES, hydrogens last

## C#CC[C@@](O)(C#N)c1ccncc1

Energy above the relaxed shape: 0.2047 hartree

Positions:
C1 -2.095 2.929 -6.865
C2 -1.881 2.728 -4.783
C3 -1.221 2.111 -2.014
C4 0.395 -0.291 -1.433
O5 -1.248 -2.534 -2.556
C6 2.783 -0.103 -2.697
N7 4.885 -0.209 -3.382
C8 0.393 -0.574 1.398
C9 -1.509 -2.211 2.500
C10 -1.233 -2.454 5.249
N11 0.430 -1.391 6.393
C12 2.107 -0.095 5.346
C13 2.111 0.202 2.496
H14 -2.004 3.228 -8.781
H15 0.107 3.714 -1.245
H16 -2.837 2.297 -1.021
H17 -1.550 -1.783 -4.362
H18 -2.764 -3.045 1.548
H19 -2.468 -3.674 6.085
H20 3.694 0.864 6.462
H21 3.726 1.592 1.649

Forces:
C1 -0.0194 0.0232 -0.2090
C2 0.0482 -0.0476 0.2737
C3 0.0768 0.0503 -0.0476
C4 -0.1023 -0.0160 -0.0395
O5 0.0326 0.0636 -0.0376
C6 0.0479 -0.0179 -0.0035
N7 -0.0300 0.0067 0.0038
C8 -0.2702 -0.1672 -0.1998
C9 0.1195 0.0809 0.1261
C10 -0.1091 -0.0539 -0.1834
N11 0.0878 0.0462 0.1371
C12 0.0800 0.0600 -0.0667
C13 0.3139 0.1777 0.2404
H14 -0.0055 0.0038 -0.0290
H15 -0.0265 -0.0216 -0.0175
H16 -0.0520 -0.0080 0.0405
H17 0.0057 -0.0285 0.0515
H18 -0.0978 -0.0638 -0.0745
H19 -0.0335 -0.0296 0.0299
H20 -0.0273 -0.0166 -0.0149
H21 -0.0388 -0.0415 0.0202

## NC(=O)/C=C/C(=O)OCc1cccs1

Energy above the relaxed shape: 0.0381 hartree

Positions:
N1 -1.754 8.613 3.828
C2 -0.520 7.491 1.875
O3 1.128 8.544 0.673
C4 -1.357 4.852 1.344
C5 -0.309 3.539 -0.531
C6 -1.161 0.927 -1.062
O7 -2.776 -0.189 0.101
O8 0.095 -0.035 -3.043
C9 -0.554 -2.607 -3.692
C10 0.821 -4.473 -2.097
C11 0.038 -5.548 0.121
C12 1.859 -7.224 1.159
C13 3.990 -7.383 -0.293
S14 3.791 -5.507 -2.911
H15 -1.334 10.412 4.244
H16 -3.170 7.751 4.741
H17 -3.270 3.738 2.820
H18 1.161 4.356 -1.686
H19 -0.032 -2.770 -5.671
H20 -2.582 -2.853 -3.479
H21 -1.762 -5.115 0.972
H22 1.602 -8.265 2.892
H23 5.654 -8.506 0.037

Forces:
N1 0.0000 -0.0009 -0.0007
C2 -0.0055 0.0019 0.0069
O3 0.0006 -0.0017 -0.0014
C4 -0.0563 -0.0329 0.0434
C5 -0.0065 -0.0038 0.0050
C6 -0.0018 -0.0016 0.0006
O7 0.0011 -0.0001 -0.0012
O8 0.0004 0.0003 0.0001
C9 -0.0002 0.0000 -0.0001
C10 0.0000 0.0001 -0.0004
C11 0.0004 -0.0004 0.0003
C12 0.0001 0.0002 -0.0005
C13 0.0002 -0.0004 0.0005
S14 -0.0001 0.0003 -0.0003
H15 0.0005 0.0008 0.0001
H16 0.0008 -0.0003 -0.0008
H17 0.0665 0.0372 -0.0521
H18 0.0003 0.0011 0.0004
H19 -0.0001 -0.0001 0.0001
H20 0.0001 0.0000 0.0000
H21 -0.0004 0.0001 0.0000
H22 0.0000 -0.0001 0.0002
H23 -0.0002 0.0001 0.0000

## C=Cc1ccc(C2CCC2)o1

Energy above the relaxed shape: 0.0084 hartree

Positions:
C1 0.004 0.767 6.695
C2 1.824 -0.674 5.764
C3 2.198 -1.213 3.171
C4 3.905 -2.726 1.877
C5 3.267 -2.494 -0.748
C6 1.187 -0.987 -0.897
C7 -0.384 -0.149 -3.055
C8 -3.216 -0.485 -2.967
C9 -3.503 2.106 -4.280
C10 -0.870 2.732 -3.337
O11 0.472 -0.203 1.483
H12 -0.125 1.092 8.755
H13 -1.389 1.627 5.536
H14 3.246 -1.537 6.977
H15 5.440 -3.632 2.700
H16 4.182 -3.420 -2.232
H17 0.456 -0.862 -4.754
H18 -3.941 -0.434 -0.996
H19 -3.956 -2.181 -3.926
H20 -5.068 3.308 -3.620
H21 -3.560 1.935 -6.336
H22 -0.997 3.700 -1.514
H23 0.358 3.802 -4.523

Forces:
C1 -0.0045 0.0059 0.0348
C2 0.0187 -0.0085 0.0103
C3 -0.0009 -0.0150 -0.0362
C4 -0.0362 0.0378 -0.0045
C5 -0.0115 0.0063 0.0265
C6 -0.0011 -0.0040 0.0061
C7 0.0192 0.0170 0.0218
C8 -0.0257 -0.0159 0.0014
C9 -0.0194 0.0007 -0.0006
C10 0.0006 0.0049 0.0126
O11 0.0151 -0.0069 -0.0061
H12 0.0008 -0.0024 -0.0165
H13 -0.0083 0.0054 -0.0088
H14 -0.0050 0.0028 0.0008
H15 0.0222 -0.0162 0.0111
H16 0.0098 -0.0089 -0.0207
H17 0.0019 -0.0061 -0.0105
H18 0.0060 0.0002 -0.0131
H19 0.0002 0.0077 0.0051
H20 0.0064 -0.0041 -0.0055
H21 -0.0016 -0.0007 0.0025
H22 0.0032 -0.0061 -0.0003
H23 0.0100 0.0063 -0.0102